## Geometry (computed, isolated molecules, Å, at the energy minimum)

### C#CCOC(=O)[C@@H](O)OC, C6H8O4

18
C#CCOC(=O)[C@@H](O)OC C6H8O4
H 0.927 0.818 -1.360
C -3.118 -1.203 0.008
C -3.840 -1.989 -0.549
H -2.760 0.718 0.801
H 3.498 -1.335 -0.241
H 2.816 -0.525 -1.669
H 1.513 2.293 0.898
C 3.032 -0.424 -0.603
O -0.410 1.427 1.487
O 1.735 2.062 -0.012
C 1.106 0.858 -0.283
H -2.032 -0.604 1.712
O 1.830 -0.262 0.133
H 3.701 0.421 -0.448
C -0.202 0.776 0.496
H -4.471 -2.684 -1.044
O -1.051 -0.097 -0.037
C -2.273 -0.251 0.711

Rotational constants (GHz): 2.673, 0.660, 0.562

### C#CCOC(=O)[C@@H](O)OC(C)=O, C7H8O5

20
C#CCOC(=O)[C@@H](O)OC(C)=O C7H8O5
C 0.959 0.984 1.356
C -0.803 0.609 -2.988
O -0.008 0.918 -0.806
H -0.086 -3.349 1.209
O -0.853 -0.912 1.454
C 0.765 -2.678 1.190
C -0.597 0.102 -4.059
H 1.329 -2.803 0.269
O 0.667 1.302 2.657
C -0.191 1.386 0.429
H 1.432 -2.894 2.021
H -0.293 1.334 2.740
H -1.166 2.316 -1.805
H -2.017 0.862 -1.282
O 1.312 -0.392 1.192
H 1.863 1.509 1.054
C 0.288 -1.265 1.297
C -1.087 1.235 -1.706
H -0.410 -0.347 -5.003
O -1.103 2.083 0.780

Rotational constants (GHz): 1.321, 0.665, 0.510

### C=C[C@@H](O)C(=O)OCC(N)=O, C6H9NO4

20
C=C[C@@H](O)C(=O)OCC(N)=O C6H9NO4
C -1.530 0.779 -1.260
O 0.611 0.047 0.507
O -0.469 1.397 1.947
H -2.465 0.433 -0.835
H -0.206 0.735 -2.896
C 1.589 -2.070 1.126
H 0.410 -0.814 2.386
C -0.755 1.746 -0.412
N 1.243 -2.396 -0.137
H 0.103 2.112 -0.984
C -1.127 0.371 -2.461
H -1.540 2.841 0.952
C -0.201 1.057 0.824
H 1.500 -3.304 -0.480
H 0.749 -1.749 -0.722
H 2.018 -0.180 2.014
C 1.156 -0.700 1.603
O 2.194 -2.800 1.884
H -1.714 -0.324 -3.043
O -1.569 2.817 -0.013

Rotational constants (GHz): 1.927, 0.628, 0.489

### C=C[C@@H](O)C(=O)OCCN, C6H11NO3

21
C=C[C@@H](O)C(=O)OCCN C6H11NO3
H -0.136 -2.251 -0.704
H -1.752 -0.908 0.673
O 0.728 0.021 0.092
H 0.994 2.066 -0.039
N 0.921 1.448 2.532
H 2.735 2.076 1.730
H 2.406 1.086 -0.489
C -0.665 -1.417 -1.176
H 2.623 0.320 1.850
H 1.238 1.548 3.486
C 0.266 -0.218 -1.132
C -3.129 -1.127 -0.904
C -1.909 -1.122 -0.377
H -3.276 -1.352 -1.949
H 0.308 0.644 2.508
C 2.052 1.231 1.638
O -0.938 -1.737 -2.510
O 0.539 0.433 -2.110
C 1.579 1.184 0.211
H -3.994 -0.917 -0.293
H -0.588 -1.009 -3.038

Rotational constants (GHz): 2.340, 0.717, 0.590

### C=C[C@@H](O)C(=O)OCCO, C6H10O4

20
C=C[C@@H](O)C(=O)OCCO C6H10O4
H -1.516 -3.412 -1.319
C 0.209 -0.071 0.325
O -1.338 -3.038 0.643
H 0.927 3.483 1.401
H 0.338 4.281 -0.169
C 0.683 3.400 0.353
H 1.048 0.703 2.261
H -2.070 -0.921 -0.586
O -0.324 -0.508 1.321
H -1.368 -1.274 -2.184
O 1.681 1.186 1.716
H 0.586 2.152 -1.340
C -1.205 -1.322 -1.111
O -0.080 -0.428 -0.915
C 0.816 2.243 -0.286
C -0.937 -2.751 -0.675
H -1.023 -2.320 1.201
C 1.300 0.982 0.386
H 0.123 -2.975 -0.840
H 2.151 0.589 -0.180

Rotational constants (GHz): 3.015, 0.704, 0.621

### C=C[C@@H](O)C(=O)OCF, C5H7FO3

16
C=C[C@@H](O)C(=O)OCF C5H7FO3
C -1.540 0.350 -0.347
F 2.055 1.644 1.655
C -0.635 -0.855 -0.428
H -1.693 0.755 0.645
H 1.905 0.152 2.972
O 1.718 -0.445 -0.641
C 0.747 -0.472 0.063
O -0.537 -1.384 -1.719
H -1.966 0.473 -2.397
H -2.764 1.751 -1.313
H 0.353 -1.184 -2.034
O 0.741 -0.165 1.379
C -2.120 0.891 -1.413
H 2.796 -0.192 1.429
H -1.016 -1.626 0.249
C 1.956 0.308 1.900

Rotational constants (GHz): 2.895, 0.995, 0.855